## Calculated conformers (isolated molecules, atoms numbered as in the SMILES, hydrogens last, machine-learned potential, ±0.4 kJ/mol)

### Cl/N=C/C=C/c1ccccc1

{"conformer": "1", "shape": "N2-C3-C4-C5 180°; C4-C5-C6-C7 -1°", "energy_above_the_lowest_kj_per_mol": 0.00}
{"conformer": "2", "shape": "N2-C3-C4-C5 6°; C4-C5-C6-C7 6°", "energy_above_the_lowest_kj_per_mol": 12.94}

### Cl/N=C\C=C/c1ccncc1

{"conformer": "1", "shape": "N2-C3-C4-C5 170°; C4-C5-C6-C7 141°", "energy_above_the_lowest_kj_per_mol": 0.00}
{"conformer": "2", "shape": "N2-C3-C4-C5 -180°; C4-C5-C6-C7 90°", "energy_above_the_lowest_kj_per_mol": 6.74}

### Clc1ccc(/C=C/C=N/c2ccc(Cl)cc2)cc1

{"conformer": "1", "shape": "C4-C5-C6-C7 0°; C6-C7-C8-N9 -179°; C8-N9-C10-C11 42°", "energy_above_the_lowest_kj_per_mol": 0.00}
{"conformer": "2", "shape": "C4-C5-C6-C7 177°; C6-C7-C8-N9 1°; C8-N9-C10-C11 41°", "energy_above_the_lowest_kj_per_mol": 10.61}
{"conformer": "3", "shape": "C4-C5-C6-C7 13°; C6-C7-C8-N9 9°; C8-N9-C10-C11 -139°", "energy_above_the_lowest_kj_per_mol": 10.89}

### Clc1ccc(/C=C/C=N\c2ccc(Cl)cc2)cc1

{"conformer": "1", "shape": "C4-C5-C6-C7 180°; C6-C7-C8-N9 -179°; C8-N9-C10-C11 66°", "energy_above_the_lowest_kj_per_mol": 0.00}
{"conformer": "2", "shape": "C4-C5-C6-C7 0°; C6-C7-C8-N9 179°; C8-N9-C10-C11 116°", "energy_above_the_lowest_kj_per_mol": 0.06}
{"conformer": "3", "shape": "C4-C5-C6-C7 1°; C6-C7-C8-N9 -179°; C8-N9-C10-C11 -86°", "energy_above_the_lowest_kj_per_mol": 0.55}

### Clc1ccc(/C=C\C=N/c2ccc(Cl)cc2)cc1

{"conformer": "1", "shape": "C4-C5-C6-C7 146°; C6-C7-C8-N9 170°; C8-N9-C10-C11 -58°", "energy_above_the_lowest_kj_per_mol": 0.00}
{"conformer": "2", "shape": "C4-C5-C6-C7 46°; C6-C7-C8-N9 50°; C8-N9-C10-C11 55°", "energy_above_the_lowest_kj_per_mol": 6.64}
{"conformer": "3", "shape": "C4-C5-C6-C7 90°; C6-C7-C8-N9 180°; C8-N9-C10-C11 92°", "energy_above_the_lowest_kj_per_mol": 10.49}

### Clc1ccc(/N=C/C=C\c2ccco2)cc1

{"conformer": "1", "shape": "C4-C5-N6-C7 142°; N6-C7-C8-C9 -180°; C8-C9-C10-C11 -180°", "energy_above_the_lowest_kj_per_mol": 0.00}
{"conformer": "2", "shape": "C4-C5-N6-C7 -43°; N6-C7-C8-C9 -174°; C8-C9-C10-C11 21°", "energy_above_the_lowest_kj_per_mol": 6.95}